Conformers of O/N=C/[C@H]1CCC[C@H]2CSCN[C@@H]2C1, computed (gas phase, atoms numbered as in the SMILES, hydrogens last, from a machine-learned potential, ±0.004 eV)

conformer: shape | relative energy (eV)
1: H15-O1-N2-C3 -179°; N2-C3-C4-C5 -3° | 0.000
2: H15-O1-N2-C3 180°; N2-C3-C4-C5 -118° | 0.002
3: H15-O1-N2-C3 -180°; N2-C3-C4-C5 115° | 0.017
4: H15-O1-N2-C3 179°; N2-C3-C4-C5 121°; C7 on C8 equatorial; C14 on C13 equatorial | 0.071
5: H15-O1-N2-C3 -180°; N2-C3-C4-C5 -123° | 0.090